Calculated reaction thermochemistry (isolated molecules, 298.15 K, ±2 to 4 kJ/mol):

reaction                                                                                                            type                                              ΔH (kJ/mol)
C[Si](C)(C)c1cc(C2CC2)[nH]n1 + [H][H] (hydrogen) = CC(C)c1cc([Si](C)(C)C)n[nH]1                                     opening of the three-membered ring with hydrogen  -155.1
Oc1ccccc1S + O[N+](=O)[O-] (nitric acid) = O=[N+]([O-])c1ccc(O)c(S)c1 + O (water)                                   nitration of the aromatic ring with nitric acid   -118.8
CC(=O)N(C)Cc1ccc(N)cc1 + ClCl (chlorine) = CC(=O)N(CCl)Cc1ccc(N)cc1 + Cl (hydrogen chloride)                        chlorination of a saturated carbon                -131.9
C#CCC(OC)(OC)C(F)F + C (methane) = C#CCC(C)(OC)OC + FCF                                                             exchange of groups with methane                   12.9
CN(C)C=S + ClCl (chlorine) = CN(C=S)CCl + Cl (hydrogen chloride)                                                    chlorination of a saturated carbon                -121.4
Cc1c(Cl)oc(NO)c1N(OCO)C(=O)C(F)F + ClCl (chlorine) = Cc1c(Cl)oc(NO)c1N(OCO)C(=O)C(F)(F)Cl + Cl (hydrogen chloride)  chlorination of a saturated carbon                -102.1